Conformers of CCO[C@@H]1CCOC[C@@H]2CCCC[C@@H]2C1, calculated (gas phase, atoms numbered as in the SMILES, hydrogens last, machine-learned potential, ±0.1 kcal/mol)

conformer,shape,relative energy (kcal/mol)
1,C1-C2-O3-C4 -176°; C2-O3-C4-C5 -159°; C8 on C9 axial; C15 on C14 equatorial,0.00
2,C1-C2-O3-C4 -174°; C2-O3-C4-C5 -74°; C8 on C9 axial; C15 on C14 equatorial,0.50
3,C1-C2-O3-C4 85°; C2-O3-C4-C5 -158°; C8 on C9 axial; C15 on C14 equatorial,1.15
4,C1-C2-O3-C4 167°; C2-O3-C4-C5 60°; C8 on C9 axial; C15 on C14 equatorial,1.85